Distorted molecules: calculated positions (bohr), relaxed positions (bohr), forces (hartree/bohr, ±0.00018) and work on the way back, half of force times distance (hartree); atoms in the order of the SMILES, hydrogens last

# COC[C@H]1CC[C@@H]1CC#N

C1: at (3.658, -4.717, -1.016); relaxed (3.696, -4.965, -0.895); force (-0.0274, -0.0989, 0.0266); work (0.0134)
O2: at (1.484, -3.197, -0.982); relaxed (1.668, -3.254, -0.680); force (0.0257, 0.0256, 0.0516); work (0.0094)
C3: at (1.889, -1.316, 1.266); relaxed (2.120, -1.425, 1.213); force (0.1909, -0.1111, -0.0607); work (0.0297)
C4: at (0.061, 0.321, 1.287); relaxed (-0.151, 0.273, 1.356); force (-0.2259, 0.0661, 0.0405); work (0.0238)
C5: at (0.039, 2.727, 2.903); relaxed (0.036, 2.766, 2.862); force (-0.0399, 0.0271, 0.0068); work (0.0004)
C6: at (-1.825, 3.983, 0.604); relaxed (-1.557, 4.040, 0.772); force (0.0961, 0.0174, 0.0381); work (0.0166)
C7: at (-1.066, 1.674, -0.938); relaxed (-0.798, 1.854, -1.003); force (0.1712, 0.1120, 0.0169); work (0.0325)
C8: at (-2.662, 0.839, -2.740); relaxed (-2.684, 0.807, -2.908); force (-0.0821, -0.0283, -0.1318); work (0.0124)
C9: at (-5.057, 0.194, -1.646); relaxed (-5.103, 0.186, -1.722); force (-0.0341, -0.0069, 0.0032); work (0.0007)
N10: at (-7.034, -0.162, -0.779); relaxed (-6.987, -0.277, -0.717); force (0.0038, -0.0014, 0.0008); work (0.0002)
H11: at (3.997, -5.999, 0.934); relaxed (3.994, -5.989, 0.877); force (-0.0126, 0.0380, -0.0438); work (0.0015)
H12: at (5.410, -3.957, -1.444); relaxed (5.448, -3.989, -1.396); force (0.0307, 0.0348, -0.0049); work (-0.0001)
H13: at (3.458, -6.290, -2.481); relaxed (3.221, -6.304, -2.376); force (-0.0072, 0.0231, 0.0162); work (0.0015)
H14: at (2.474, -2.267, 3.005); relaxed (2.473, -2.352, 3.035); force (-0.0176, -0.0090, -0.0006); work (0.0004)
H15: at (3.937, -0.400, 0.782); relaxed (3.809, -0.319, 0.731); force (-0.0430, -0.0105, 0.0025); work (0.0023)
H16: at (-1.891, -0.687, 1.777); relaxed (-1.805, -0.807, 1.951); force (0.0357, 0.0046, 0.0094); work (0.0021)
H17: at (-0.766, 2.964, 5.018); relaxed (-0.704, 2.783, 4.778); force (0.0217, -0.0169, -0.0519); work (0.0084)
H18: at (1.879, 3.537, 2.721); relaxed (1.969, 3.479, 2.874); force (0.0123, 0.0125, 0.0057); work (0.0006)
H19: at (-3.600, 4.094, 1.346); relaxed (-3.565, 3.958, 1.222); force (-0.0529, -0.0005, 0.0106); work (-0.0015)
H20: at (-1.026, 5.939, 0.138); relaxed (-1.065, 5.953, 0.205); force (-0.0182, -0.0311, -0.0035); work (0.0000)
H21: at (0.912, 2.374, -2.052); relaxed (0.942, 2.321, -2.010); force (-0.0472, -0.0127, 0.0208); work (0.0001)
H22: at (-1.968, -0.822, -3.742); relaxed (-1.922, -0.908, -3.759); force (0.0015, -0.0016, -0.0006); work (0.0001)
H23: at (-3.185, 2.335, -4.462); relaxed (-3.036, 2.169, -4.414); force (0.0182, -0.0323, 0.0481); work (0.0052)

Sum of the work: 0.1596 hartree. Energy above the relaxed shape: 0.1607 hartree

# COc1ccc(CC(=O)CBr)cc1

C1: at (-7.055, -3.003, 0.740); relaxed (-7.077, -3.004, 0.705); force (-0.0032, -0.0032, -0.0179); work (0.0004)
O2: at (-5.291, -2.984, -1.301); relaxed (-5.312, -2.992, -1.304); force (-0.0052, 0.0009, 0.0064); work (0.0000)
C3: at (-3.252, -1.440, -1.031); relaxed (-3.277, -1.449, -1.051); force (-0.0043, -0.0104, -0.0163); work (0.0003)
C4: at (-1.578, -1.536, -3.086); relaxed (-1.549, -1.497, -3.049); force (0.0336, 0.0548, 0.0478); work (0.0024)
C5: at (0.587, 0.047, -2.986); relaxed (0.583, 0.010, -2.967); force (-0.0032, -0.0130, 0.0000); work (0.0002)
C6: at (1.097, 1.626, -0.843); relaxed (1.047, 1.609, -0.911); force (-0.0058, -0.0210, -0.0387); work (0.0016)
C7: at (3.447, 3.201, -0.830); relaxed (3.431, 3.167, -0.826); force (-0.0009, -0.0243, 0.0251); work (0.0005)
C8: at (5.686, 1.511, -0.253); relaxed (5.702, 1.508, -0.289); force (0.0135, -0.0027, -0.0072); work (0.0002)
O9: at (7.458, 1.255, -1.684); relaxed (7.450, 1.306, -1.749); force (-0.0029, 0.0035, -0.0036); work (0.0002)
C10: at (5.725, -0.029, 2.144); relaxed (5.688, -0.046, 2.119); force (-0.0238, -0.0107, 0.0023); work (0.0005)
Br11: at (5.483, 2.073, 5.072); relaxed (5.458, 2.125, 5.074); force (-0.0007, 0.0095, 0.0109); work (0.0003)
C12: at (-0.644, 1.564, 1.061); relaxed (-0.685, 1.636, 1.057); force (0.0051, 0.0326, 0.0324); work (0.0010)
C13: at (-2.811, 0.137, 1.003); relaxed (-2.845, 0.123, 1.010); force (-0.0102, -0.0136, -0.0006); work (0.0003)
H14: at (-7.873, -1.129, 0.960); relaxed (-7.914, -1.137, 0.974); force (-0.0005, 0.0007, 0.0040); work (0.0000)
H15: at (-6.103, -3.620, 2.436); relaxed (-6.196, -3.622, 2.464); force (-0.0016, -0.0016, 0.0077); work (0.0002)
H16: at (-8.557, -4.327, 0.177); relaxed (-8.539, -4.335, 0.165); force (0.0086, 0.0049, 0.0045); work (0.0000)
H17: at (-2.000, -2.646, -4.614); relaxed (-1.920, -2.724, -4.636); force (-0.0073, -0.0265, -0.0349); work (0.0011)
H18: at (1.963, -0.065, -4.568); relaxed (1.913, -0.043, -4.521); force (-0.0113, 0.0044, 0.0128); work (0.0006)
H19: at (3.364, 4.601, 0.628); relaxed (3.282, 4.596, 0.650); force (-0.0030, 0.0101, 0.0087); work (0.0002)
H20: at (3.704, 4.076, -2.585); relaxed (3.786, 4.105, -2.622); force (0.0081, 0.0122, -0.0254); work (0.0010)
H21: at (4.062, -1.290, 2.273); relaxed (4.051, -1.279, 2.194); force (0.0097, 0.0061, -0.0037); work (0.0001)
H22: at (7.441, -1.088, 2.344); relaxed (7.436, -1.100, 2.271); force (0.0067, -0.0025, -0.0046); work (0.0002)
H23: at (-0.398, 2.835, 2.714); relaxed (-0.357, 2.848, 2.672); force (0.0012, -0.0108, -0.0124); work (0.0002)
H24: at (-4.108, 0.224, 2.560); relaxed (-4.151, 0.199, 2.573); force (-0.0024, 0.0006, 0.0028); work (0.0001)

Sum of the work: 0.0117 hartree. Energy above the relaxed shape: 0.0117 hartree

# FC(F)[C@H]1O[C@H]1CCl

F1: at (3.180, 2.443, -3.347); relaxed (3.238, 2.262, -3.536); force (-0.0018, -0.0125, -0.0070); work (0.0017)
C2: at (0.946, 1.860, -2.079); relaxed (1.169, 1.907, -2.066); force (0.0704, 0.1753, 0.0428); work (0.0122)
F3: at (-0.832, 3.062, -3.448); relaxed (-0.852, 2.788, -3.371); force (-0.0156, -0.0259, -0.0022); work (0.0036)
C4: at (0.825, -0.681, -1.648); relaxed (0.837, -0.861, -1.601); force (-0.0108, -0.0879, 0.1163); work (0.0106)
O5: at (2.671, -2.058, 0.539); relaxed (2.353, -1.891, 0.377); force (-0.0687, 0.0418, -0.0281); work (0.0167)
C6: at (-0.116, -1.819, 0.826); relaxed (-0.330, -1.871, 0.688); force (0.0141, -0.0439, -0.0668); work (0.0042)
C7: at (-1.378, -0.697, 2.945); relaxed (-1.312, -0.267, 2.804); force (0.0027, 0.2279, -0.1719); work (0.0612)
Cl8: at (-4.522, 0.365, 2.285); relaxed (-4.596, 0.300, 2.339); force (0.0090, -0.0228, 0.0084); work (0.0006)
H9: at (1.289, 3.276, -0.257); relaxed (1.406, 3.024, -0.359); force (-0.0182, -0.0480, -0.0349); work (0.0068)
H10: at (0.696, -1.824, -3.163); relaxed (0.766, -1.973, -3.320); force (-0.0012, -0.0396, -0.0485); work (0.0067)
H11: at (-1.209, -3.546, 0.600); relaxed (-1.210, -3.715, 0.538); force (0.0141, -0.0157, -0.0166); work (0.0018)
H12: at (-0.850, -1.431, 4.407); relaxed (-1.108, -1.246, 4.596); force (0.0363, -0.0805, 0.1787); work (0.0048)
H13: at (-0.194, 1.708, 2.683); relaxed (-0.359, 1.542, 2.916); force (-0.0302, -0.0681, 0.0299); work (0.0116)

Sum of the work: 0.1427 hartree. Energy above the relaxed shape: 0.1589 hartree

# CC(=O)C(=O)CC(=O)[Si](C)(C)C

C1: at (-4.373, 5.964, 0.206); relaxed (-4.430, 5.986, 0.234); force (-0.0108, 0.0174, 0.0086); work (0.0006)
C2: at (-2.491, 3.921, 0.638); relaxed (-2.535, 3.943, 0.679); force (0.0036, 0.0734, -0.0127); work (0.0005)
O3: at (-3.047, 1.825, 1.030); relaxed (-3.054, 1.740, 1.034); force (-0.0167, -0.0802, 0.0140); work (0.0035)
C4: at (0.261, 4.688, 0.649); relaxed (0.265, 4.722, 0.681); force (0.0092, 0.0191, -0.0010); work (0.0003)
O5: at (0.856, 6.900, 0.488); relaxed (0.841, 6.914, 0.439); force (-0.0028, -0.0111, 0.0004); work (-0.0001)
C6: at (2.036, 2.537, 0.953); relaxed (2.096, 2.567, 0.997); force (0.0463, 0.0037, 0.0171); work (0.0018)
C7: at (1.623, 0.568, -1.071); relaxed (1.644, 0.604, -1.089); force (-0.0020, 0.0121, -0.0353); work (0.0005)
O8: at (1.591, 1.342, -3.301); relaxed (1.612, 1.338, -3.275); force (-0.0003, -0.0134, 0.0297); work (0.0004)
Si9: at (1.067, -2.945, -0.436); relaxed (1.093, -2.927, -0.435); force (0.0139, 0.0029, -0.0019); work (0.0002)
C10: at (0.833, -3.472, 3.026); relaxed (0.831, -3.477, 3.036); force (-0.0069, -0.0029, 0.0037); work (0.0000)
C11: at (3.946, -4.597, -1.728); relaxed (3.891, -4.594, -1.786); force (-0.0109, 0.0303, -0.0219); work (0.0010)
C12: at (-1.835, -3.773, -2.176); relaxed (-1.852, -3.802, -2.133); force (-0.0136, -0.0189, 0.0279); work (0.0010)
H13: at (-4.197, 7.484, 1.631); relaxed (-4.161, 7.496, 1.608); force (0.0036, -0.0077, -0.0071); work (0.0001)
H14: at (-6.278, 5.222, 0.334); relaxed (-6.326, 5.216, 0.354); force (-0.0003, -0.0043, -0.0005); work (0.0000)
H15: at (-4.135, 6.858, -1.623); relaxed (-4.099, 6.816, -1.621); force (0.0041, 0.0005, -0.0026); work (0.0001)
H16: at (4.074, 3.299, 0.800); relaxed (4.007, 3.311, 0.828); force (-0.0320, -0.0113, 0.0004); work (0.0010)
H17: at (1.854, 1.713, 2.873); relaxed (1.836, 1.720, 2.858); force (-0.0021, 0.0044, -0.0104); work (0.0001)
H18: at (0.519, -5.454, 3.463); relaxed (0.493, -5.471, 3.431); force (-0.0012, -0.0040, -0.0015); work (0.0001)
H19: at (2.533, -2.957, 4.032); relaxed (2.556, -2.935, 4.026); force (0.0076, 0.0035, 0.0007); work (0.0001)
H20: at (-0.719, -2.432, 3.890); relaxed (-0.740, -2.399, 3.824); force (-0.0020, 0.0018, -0.0018); work (0.0001)
H21: at (5.661, -4.074, -0.778); relaxed (5.628, -4.081, -0.807); force (0.0074, 0.0021, 0.0076); work (-0.0002)
H22: at (4.198, -4.054, -3.757); relaxed (4.112, -4.115, -3.778); force (-0.0035, -0.0065, 0.0152); work (0.0002)
H23: at (3.672, -6.565, -1.592); relaxed (3.663, -6.638, -1.639); force (-0.0004, -0.0258, -0.0002); work (0.0009)
H24: at (-2.178, -5.830, -2.008); relaxed (-2.182, -5.834, -2.033); force (0.0028, 0.0075, -0.0030); work (0.0000)
H25: at (-3.489, -2.878, -1.282); relaxed (-3.476, -2.836, -1.313); force (0.0063, 0.0008, -0.0054); work (0.0001)
H26: at (-1.732, -3.294, -4.115); relaxed (-1.714, -3.265, -4.116); force (0.0006, 0.0065, -0.0198); work (0.0001)

Sum of the work: 0.0126 hartree. Energy above the relaxed shape: 0.0125 hartree

# Cc1ccc([C@H](O)[C@@H](O)CBr)cc1

C1: at (2.013, -4.276, -6.195); relaxed (2.139, -4.149, -6.139); force (0.0292, 0.0485, 0.0189); work (0.0054)
C2: at (1.264, -3.000, -3.700); relaxed (1.239, -2.965, -3.719); force (-0.0111, -0.0140, -0.0157); work (0.0000)
C3: at (3.045, -2.532, -1.770); relaxed (2.923, -2.429, -1.767); force (-0.0950, 0.0324, 0.0101); work (0.0075)
C4: at (1.910, -1.334, 0.381); relaxed (2.084, -1.377, 0.490); force (0.0981, -0.0184, 0.0413); work (0.0112)
C5: at (-0.602, -0.833, 0.842); relaxed (-0.464, -0.823, 0.841); force (0.0373, 0.0076, 0.0286); work (0.0026)
C6: at (-1.339, 0.440, 3.287); relaxed (-1.345, 0.461, 3.215); force (-0.0045, 0.0136, -0.0123); work (0.0006)
O7: at (-3.743, -0.451, 3.987); relaxed (-3.681, -0.590, 3.978); force (0.0319, -0.0584, -0.0487); work (0.0053)
C8: at (-1.685, 3.309, 2.747); relaxed (-1.729, 3.302, 2.795); force (-0.0093, -0.0228, 0.0485); work (0.0014)
O9: at (-2.796, 4.377, 4.958); relaxed (-2.826, 4.401, 4.978); force (0.0082, 0.0108, 0.0117); work (0.0001)
C10: at (0.519, 4.645, 1.897); relaxed (0.603, 4.719, 1.943); force (0.0549, 0.0577, -0.0154); work (0.0041)
Br11: at (3.110, 4.623, 4.691); relaxed (3.200, 4.753, 4.566); force (-0.0030, -0.0004, -0.0104); work (0.0005)
C12: at (-2.199, -1.314, -1.057); relaxed (-2.161, -1.365, -1.097); force (-0.0135, -0.0271, -0.0602); work (0.0016)
C13: at (-1.336, -2.403, -3.379); relaxed (-1.314, -2.423, -3.346); force (0.0611, 0.0217, 0.0790); work (0.0018)
H14: at (1.988, -6.254, -6.155); relaxed (1.952, -6.201, -6.066); force (-0.0098, -0.0282, -0.0008); work (-0.0006)
H15: at (1.021, -3.399, -7.721); relaxed (1.043, -3.479, -7.745); force (-0.0138, -0.0053, -0.0102); work (0.0002)
H16: at (3.985, -3.742, -6.574); relaxed (4.120, -3.713, -6.480); force (-0.0012, -0.0039, 0.0015); work (-0.0001)
H17: at (4.964, -2.836, -2.013); relaxed (4.913, -2.840, -2.011); force (0.0321, -0.0065, 0.0013); work (-0.0008)
H18: at (3.412, -1.035, 2.066); relaxed (3.421, -0.975, 1.985); force (-0.0394, -0.0011, -0.0373); work (0.0013)
H19: at (0.134, 0.229, 4.767); relaxed (0.081, 0.206, 4.695); force (-0.0100, -0.0043, -0.0078); work (0.0006)
H20: at (-4.481, 0.571, 5.128); relaxed (-4.402, 0.589, 5.163); force (-0.0258, 0.0501, 0.0504); work (0.0003)
H21: at (-3.075, 3.408, 1.351); relaxed (-3.136, 3.512, 1.297); force (-0.0258, 0.0036, -0.0250); work (0.0016)
H22: at (-1.476, 4.783, 6.215); relaxed (-1.490, 4.652, 6.191); force (-0.0116, -0.0070, -0.0191); work (0.0008)
H23: at (1.441, 3.867, 0.205); relaxed (1.462, 3.854, 0.297); force (-0.0034, -0.0034, 0.0104); work (0.0005)
H24: at (0.373, 6.791, 1.542); relaxed (0.170, 6.691, 1.591); force (-0.0089, -0.0369, 0.0084); work (0.0030)
H25: at (-4.148, -1.043, -0.795); relaxed (-4.150, -0.981, -0.822); force (-0.0238, 0.0054, 0.0010); work (0.0002)
H26: at (-2.580, -2.814, -4.749); relaxed (-2.655, -2.837, -4.833); force (-0.0427, -0.0136, -0.0486); work (0.0038)

Sum of the work: 0.0529 hartree. Energy above the relaxed shape: 0.0527 hartree